Conformers (computed, gas phase, atoms numbered as in the SMILES, hydrogens last, machine-learned potential, ±0.4 kJ/mol)

C=C/C=C\O[C@H](C=C)C1CCC1

conformer,shape,ΔE (kJ/mol)
1,C1-C2-C3-C4 -180°; C3-C4-O5-C6 -171°; C4-O5-C6-C7 -68°; O5-C6-C7-C8 127°; O5-C6-C9-C10 -66°,0.0
2,C1-C2-C3-C4 -179°; C3-C4-O5-C6 -172°; C4-O5-C6-C7 -69°; O5-C6-C7-C8 123°; O5-C6-C9-C10 -52°,0.4
3,C1-C2-C3-C4 -179°; C3-C4-O5-C6 172°; C4-O5-C6-C7 -77°; O5-C6-C7-C8 -6°; O5-C6-C9-C10 -67°,3.3
4,C1-C2-C3-C4 -179°; C3-C4-O5-C6 -161°; C4-O5-C6-C7 -154°; O5-C6-C7-C8 1°; O5-C6-C9-C10 -175°,3.6
5,C1-C2-C3-C4 -180°; C3-C4-O5-C6 -170°; C4-O5-C6-C7 -69°; O5-C6-C7-C8 122°; O5-C6-C9-C10 50°,3.8

O=C(O)CC(=O)OC(=O)Cc1ccc(Cl)cc1

conformer,shape,ΔE (kJ/mol)
1,O1-C2-O3-H18 1°; O1-C2-C4-C5 18°; C2-C4-C5-O6 129°; C4-C5-O7-C8 -25°; C5-O7-C8-O9 -26°,0.0
2,O1-C2-O3-H18 -4°; O1-C2-C4-C5 100°; C2-C4-C5-O6 -95°; C4-C5-O7-C8 -167°; C5-O7-C8-O9 -138°,0.6
3,O1-C2-O3-H18 -1°; O1-C2-C4-C5 -8°; C2-C4-C5-O6 -130°; C4-C5-O7-C8 24°; C5-O7-C8-O9 22°,2.6
4,O1-C2-O3-H18 1°; O1-C2-C4-C5 9°; C2-C4-C5-O6 -112°; C4-C5-O7-C8 -173°; C5-O7-C8-O9 -146°,3.7
5,O1-C2-O3-H18 0°; O1-C2-C4-C5 2°; C2-C4-C5-O6 -102°; C4-C5-O7-C8 -162°; C5-O7-C8-O9 -140°,4.2

O=C(O)[C@H](Cc1ccc(Cl)cc1)OC(F)(F)F

conformer,shape,ΔE (kJ/mol)
1,O1-C2-O3-H18 0°; O1-C2-C4-C5 -65°; C2-C4-C5-C6 -58°; C4-C5-C6-C7 -84°; C2-C4-O13-C14 -95°,0.0
2,O1-C2-O3-H18 -1°; O1-C2-C4-C5 -81°; C2-C4-C5-C6 170°; C4-C5-C6-C7 -90°; C2-C4-O13-C14 -89°,0.0
3,O1-C2-O3-H18 0°; O1-C2-C4-C5 99°; C2-C4-C5-C6 173°; C4-C5-C6-C7 -91°; C2-C4-O13-C14 -93°,0.2
4,O1-C2-O3-H18 178°; O1-C2-C4-C5 -57°; C2-C4-C5-C6 -63°; C4-C5-C6-C7 -91°; C2-C4-O13-C14 -137°; hydrogen bond O3-H···O13 1.97 Å,2.1

O[C@H]1CCC[C@H]1CCCc1cc2ccccc2cn1

conformer,shape,ΔE (kJ/mol)
1,H20-O1-C2-C3 179°; C5-C6-C7-C8 176°; C6-C7-C8-C9 -164°; C7-C8-C9-C10 64°; C8-C9-C10-C11 -158°; hydrogen bond O1-H···N19 2.01 Å,0.0
2,H20-O1-C2-C3 60°; C5-C6-C7-C8 -62°; C6-C7-C8-C9 -177°; C7-C8-C9-C10 66°; C8-C9-C10-C11 -111°,15.0
3,H20-O1-C2-C3 63°; C5-C6-C7-C8 180°; C6-C7-C8-C9 176°; C7-C8-C9-C10 178°; C8-C9-C10-C11 107°,15.6
4,H20-O1-C2-C3 61°; C5-C6-C7-C8 -59°; C6-C7-C8-C9 -58°; C7-C8-C9-C10 -57°; C8-C9-C10-C11 120°,15.6
5,H20-O1-C2-C3 59°; C5-C6-C7-C8 -58°; C6-C7-C8-C9 -58°; C7-C8-C9-C10 -57°; C8-C9-C10-C11 -77°,16.6